Reaction enthalpies from bond strengths (computed, gas phase, 298.15 K, bond dissociation enthalpies in kJ/mol, machine-learned potential, ±3 kJ/mol):

O=[N+]([O-])c1ccc(C=C(O)CC2CO2)cc1 + CCl (chloromethane) → C (methane) + O=[N+]([O-])c1ccc(C=C(O)CC2OC2Cl)cc1; broken H-C in O=[N+]([O-])c1ccc(C=C(O)CC2CO2)cc1 439, C-Cl in CCl (chloromethane) 350; formed H-C in C (methane) 438, C-Cl in O=[N+]([O-])c1ccc(C=C(O)CC2OC2Cl)cc1 374; ΔH 789 - 812 = -23 kJ/mol